Enthalpies of isomers (computed, isolated molecules, 298.15 K):

C7H10O4 (±0.02 eV)

isomer: enthalpy above the lowest of these (eV)
- O=CC[C@@H](C=O)CCC(=O)O: 0.000
- O=C(O)COC(=O)CC1CC1: 0.214
- CO[C@@H]1COC(=O)[C@H]1C(C)=O: 0.376
- O=C[C@@H](/C=C/CC(=O)O)CO: 0.494
- C#CC[C@@](O)(OC)OC(C)=O: 1.512

C12H13N2PS (±0.011 eV)

- CP(C)c1cccc(/C=C/c2csnn2)c1: 0.000
- CP(C)c1cccc(/C=C\c2csnn2)c1: 0.117

C9H16O2S (±0.01 eV)

- C=C(C)[C@@H]1CC[C@@H](S(C)(=O)=O)C1: 0.000
- C=C(C)[C@@H]1CC[C@H](S(C)(=O)=O)C1: 0.003

C13H13BN4O2 (±0.04 eV)

- OB(O)c1nc2c(NCc3cccnc3)cccc2[nH]1: 0.000
- Cc1c(C#N)cccc1NCc1ccnc(B(O)O)n1: 0.627

C9H12O2Si (±0.02 eV)

- Cc1ccc([SiH2]OCC=O)cc1: 0.000
- O=CCO[SiH2]Cc1ccccc1: 0.014
- CC(=O)[SiH2]OCc1ccccc1: 0.137
- C[Si](C)(C)C1=CC(=O)C=CC1=O: 0.271

C4H8BNO4S (±0.009 eV)

- CS/C=N\OC(=O)CB(O)O: 0.000
- CS/C=N/OC(=O)CB(O)O: 0.011

C16H16 (±0.03 eV)

- CCc1cccc(/C=C/c2ccccc2)c1: 0.000
- C(=C\c1ccccc1)/CCc1ccccc1: 0.198
- C(=C\Cc1ccccc1)/Cc1ccccc1: 0.289

C6H10ClNO2 (±0.009 eV)

- O=[N+]([O-])[C@@H]1CCCC[C@H]1Cl: 0.000
- O=[N+]([O-])[C@@H]1CCCC[C@@H]1Cl: 0.037